Computed conformers (isolated molecules, atoms numbered as in the SMILES, hydrogens last, ±0.1 kcal/mol)

**O=C1OC[C@@H](Cl)[C@@H]1c1ccc(F)cc1**

conformer,shape,relative energy (kcal/mol)
1,C5-C7-C8-C9 97°,0.00
2,C5-C7-C8-C9 82°,0.62
3,C5-C7-C8-C9 -11°,1.72

**O=C1OC[C@@H](Cl)[C@@H]1c1ccco1**

conformer,shape,relative energy (kcal/mol)
1,C5-C7-C8-C9 129°,0.00
2,C5-C7-C8-C9 128°,0.28
3,C5-C7-C8-C9 -103°,0.73

**O=C1OC[C@@H](F)[C@H]1C1CCC1**

conformer,shape,relative energy (kcal/mol)
1,C5-C7-C8-C9 -66°,0.00
2,C5-C7-C8-C9 -166°,0.90
3,C5-C7-C8-C9 175°,1.38
4,C5-C7-C8-C9 -77°,1.86
5,C5-C7-C8-C9 -180°,2.74

**O=C1OC[C@@H](F)[C@@H]1[C@@H]1CO1**

conformer,shape,relative energy (kcal/mol)
1,C5-C7-C8-C9 44°,0.00
2,C5-C7-C8-C9 34°,0.25
3,C5-C7-C8-C9 152°,2.07
4,C5-C7-C8-C9 -112°,3.76

**O=C1OC[C@@H](F)[C@@H]1[C@H]1CO1**

conformer,shape,relative energy (kcal/mol)
1,C5-C7-C8-C9 -137°,0.00
2,C5-C7-C8-C9 -136°,1.91
3,C5-C7-C8-C9 -43°,3.37
4,C5-C7-C8-C9 77°,3.67
5,C5-C7-C8-C9 92°,4.21

**O=C1OC[C@@H](F)[C@H]1[C@@H]1CO1**

conformer,shape,relative energy (kcal/mol)
1,C5-C7-C8-C9 145°,0.00
2,C5-C7-C8-C9 -3°,0.70
3,C5-C7-C8-C9 152°,1.28
4,C5-C7-C8-C9 -95°,3.51